## Isomers (calculated, isolated molecules, 298.15 K)

### C8H14O3 (±0.2 kcal/mol)

isomer: enthalpy above the lowest of these (kcal/mol)
COC(=O)[C@H]1CC[C@H](OC)C1: 0.2
COC(=O)[C@H]1CC[C@@H](OC)C1: 0.0

### C11H18O (±0.5 kcal/mol)

COC[C@@H]1C=C[C@H](C(C)C)C=C1: 26.2
CC(=O)C[C@H]1C=C(C(C)(C)C)C1: 21.8
C1CC[C@H]2O[C@H]2[C@@H]2CCC[C@H]2C1: 18.1
C1C[C@H]2CC[C@H]3CC[C@H]3[C@@H]2CO1: 16.4
C=C/C=C(/C(=O)C(C)C)C(C)C: 16.1
CCc1cc(C(C)C)c(CC)o1: 0.0

### C4H4Cl2O2 (±0.18 kcal/mol)

O=C1O[C@H](Cl)C[C@@H]1Cl: 1.3
O=C1O[C@H](Cl)C[C@H]1Cl: 0.0

### C4H9F2NOSi (±0.4 kcal/mol)

N=C(C[SiH3])OCC(F)F: 3.3
O=CN(C[SiH3])CC(F)F: 0.0

### C11H11ClO (±0.2 kcal/mol)

CC(=O)C/C=C\c1cccc(Cl)c1: 1.5
CC(=O)C/C=C/c1cccc(Cl)c1: 0.0

### C11H17N5O3S (±0.3 kcal/mol)

C#C[C@]1([C@@H](O)n2ncnn2)CCC[C@@H](S(N)(=O)=O)CC1: 1.6
C#C[C@]1([C@H](O)n2ncnn2)CCC[C@H](S(N)(=O)=O)CC1: 0.4
C#C[C@]1([C@@H](O)n2ncnn2)CCC[C@H](S(N)(=O)=O)CC1: 0.2
C#C[C@]1([C@H](O)n2ncnn2)CCC[C@@H](S(N)(=O)=O)CC1: 0.0

### C10H17N5OS2 (±0.8 kcal/mol)

CN(CCc1cn[nH]n1)[C@H]1SC[C@@H]2NOC[C@@H]2S1: 53.1
C1CC[C@@H]2[C@@H](CNc3nnsn3)SCO[C@H]2NC1: 6.6
CSc1c(N(C=O)NCN)cc(C)nc1SCN: 0.0

### C7H8F2N4O2S (±0.3 kcal/mol)

CN/C(N)=C(/OC(=O)c1ncsn1)C(F)F: 0.0
CN/C(N)=C(\OC(=O)c1ncsn1)C(F)F: 0.0